Electron affinities of radicals (calculated, gas phase, 298.15 K, ±2 kJ/mol)

| radical | anion | electron affinity (kJ/mol) |
| --- | --- | --- |
| [C]#CC(=O)C=CC(O)P(C)C | [C-]#CC(=O)C=CC(O)P(C)C | 389 |
| C#CC(=O)C=CC([O])P(C)C | C#CC(=O)C=CC([O-])P(C)C | 255 |
| O=S(=O)([N]CO)c1cccc(C(F)(F)F)c1 | O=S(=O)([N-]CO)c1cccc(C(F)(F)F)c1 | 363 |